Reaction enthalpies from bond strengths (calculated, isolated molecules, 298.15 K, bond dissociation enthalpies in kcal/mol, machine-learned potential, ±0.5 kcal/mol)

COc1csc(OC)n1 + OO (hydrogen peroxide) → COc1csc(O)n1 + COO (methyl hydroperoxide): ΔH -2.9 kcal/mol
  broken: C-O in COc1csc(OC)n1 104.5, O-O in OO (hydrogen peroxide) 50.1
  formed: C-O in COc1csc(O)n1 113.4, O-O in COO (methyl hydroperoxide) 44.1

COc1nc(C)cs1 + OO (hydrogen peroxide) → Cc1csc(O)n1 + COO (methyl hydroperoxide): ΔH -3.0 kcal/mol
  broken: C-O in COc1nc(C)cs1 104.0, O-O in OO (hydrogen peroxide) 50.1
  formed: C-O in Cc1csc(O)n1 113.0, O-O in COO (methyl hydroperoxide) 44.1

COc1nc(CO)cs1 + Br (hydrogen bromide) → OCBr + COc1nccs1: ΔH 7.1 kcal/mol
  broken: C-C in COc1nc(CO)cs1 103.0, Br-H in Br (hydrogen bromide) 87.2
  formed: C-Br in OCBr 68.7, C-H in COc1nccs1 114.4

CS(=O)(=O)c1cscn1 + CCl (chloromethane) → CCS(=O)(=O)c1cscn1 + Cl (hydrogen chloride): ΔH -10.7 kcal/mol
  broken: C-H in CS(=O)(=O)c1cscn1 102.8, C-Cl in CCl (chloromethane) 83.6
  formed: C-C in CCS(=O)(=O)c1cscn1 94.1, H-Cl in Cl (hydrogen chloride) 103.0